# Deprotonation enthalpies of C=Cc1ccc(-c2cccs2)[nH]1, calculated (gas phase, 298.15 K, from a machine-learned potential, ±2 kJ/mol)

ion formed,atom,deprotonation enthalpy (kJ/mol)
C=Cc1ccc(-c2cccs2)[n-]1,N,1436